# Computed geometry and vibrations of CN[C@@]1(CO)[C@@H](CS(C)(=O)=O)CC[C@H]1NCC(=O)OC, C12H24N2O5S (isolated molecules, Å, at the energy minimum)

Harmonic vibrations (cm^-1): 20, 34, 37, 47, 63, 76, 95, 108, 124, 144, 150, 165, 175, 179, 187, 197, 228, 241, 253, 276, 290, 303, 333, 357, 376, 382, 404, 448, 473, 489, 509, 524, 572, 590, 618, 675, 691, 708, 726, 776, 792, 808, 833, 870, 885, 899, 922, 930, 950, 970, 979, 1010, 1016, 1033, 1044, 1051, 1077, 1103, 1108, 1136, 1145, 1168, 1171, 1177, 1186, 1190, 1206, 1216, 1227, 1230, 1241, 1256, 1272, 1284, 1288, 1289, 1299, 1336, 1349, 1352, 1360, 1363, 1371, 1398, 1427, 1446, 1453, 1463, 1464, 1471, 1479, 1481, 1493, 1498, 1500, 1508, 1511, 1515, 1519, 1528, 1539, 1794, 2954, 3000, 3015, 3049, 3050, 3058, 3060, 3067, 3070, 3080, 3084, 3091, 3095, 3098, 3108, 3113, 3125, 3154, 3166, 3174, 3186, 3510, 3547, 3673
Zero-point energy: 236.5 kcal/mol
Entropy at 298.15 K (vibrations below 60 cm^-1 counted as 60): 651.4 J/(mol K)
Rotational constants (GHz): 0.367, 0.194, 0.152

44
CN[C@@]1(CO)[C@@H](CS(C)(=O)=O)CC[C@H]1NCC(=O)OC
H -1.29 -0.90 -2.93
C -0.22 -1.70 -0.51
O 0.65 -4.05 -1.23
C -2.69 1.29 -0.57
N 0.99 1.12 0.22
H 5.79 1.59 0.52
C -1.30 0.62 -0.60
S -0.60 -3.37 -1.01
H -2.31 -1.30 -0.68
O -1.58 -3.31 -2.05
C -1.67 -0.74 1.34
H -0.65 2.32 0.56
C -1.45 -0.86 -0.17
H 1.79 3.03 0.54
H -1.52 1.15 2.42
H 1.32 0.18 0.42
H 0.49 -1.79 0.31
H -2.73 -0.63 1.56
C -0.44 1.25 0.51
H -1.34 -1.64 1.87
C -1.30 0.19 -3.04
H -1.60 -5.12 0.11
H -0.73 0.45 -3.93
H -3.10 1.29 0.44
H 0.33 -1.32 -1.38
H -1.91 2.62 -1.66
H -0.67 -4.09 1.24
O -2.61 2.63 -0.99
H 6.02 2.97 1.63
C -0.89 0.52 1.80
H -2.28 -3.56 0.64
C 1.80 2.04 0.98
H 5.53 1.37 2.26
N -0.74 0.92 -1.91
H 0.27 0.88 -1.86
O 3.52 0.36 0.93
C -1.37 -4.10 0.40
H -2.33 0.50 -3.21
O 4.09 2.50 1.29
H 1.47 2.15 2.03
C 5.45 2.07 1.44
C 3.22 1.52 1.05
H -0.02 0.25 2.39
H -3.38 0.71 -1.20